Calculated vibrations (gas phase, harmonic)

**COC(=O)CNS(=O)(=O)Cc1ccccc1, C10H13NO4S**

Vibrational wavenumbers, cm⁻¹: 27, 33, 59, 77, 83, 106, 146, 160, 197, 210, 229, 262, 298, 305, 352, 368, 414, 455, 467, 517, 539, 561, 581, 616, 628, 696, 710, 744, 804, 837, 862, 868, 906, 936, 947, 992, 1009, 1019, 1025, 1044, 1051, 1099, 1154, 1167, 1175, 1184, 1192, 1203, 1219, 1231, 1244, 1278, 1293, 1332, 1367, 1368, 1407, 1456, 1467, 1484, 1489, 1497, 1498, 1505, 1534, 1632, 1654, 1793, 3055, 3066, 3068, 3130, 3131, 3152, 3177, 3186, 3186, 3193, 3201, 3209, 3569
Zero-point energy: 600 kJ/mol
Entropy at 298.15 K (vibrations below 60 cm^-1 counted as 60): 527.7 J/(mol K)
Rotational constants (GHz): 0.653, 0.440, 0.316

**COC(=O)CS(=O)(=O)NCCO, C5H11NO5S**

Vibrational wavenumbers, cm⁻¹: 40, 60, 92, 97, 117, 153, 168, 190, 205, 259, 293, 310, 326, 420, 438, 448, 491, 526, 557, 631, 674, 743, 810, 855, 885, 924, 938, 992, 1043, 1091, 1118, 1141, 1149, 1185, 1198, 1221, 1230, 1257, 1276, 1350, 1370, 1384, 1408, 1442, 1453, 1465, 1484, 1498, 1505, 1515, 1522, 1768, 3017, 3038, 3073, 3100, 3108, 3119, 3159, 3170, 3193, 3528, 3776
Zero-point energy: 479 kJ/mol
Entropy at 298.15 K (vibrations below 60 cm^-1 counted as 60): 478.3 J/(mol K)
Rotational constants (GHz): 0.966, 0.709, 0.471

**COC(=O)CS(=O)(=O)NCCc1ccccc1, C11H15NO4S**

Vibrational wavenumbers, cm⁻¹: 27, 32, 43, 52, 61, 79, 103, 130, 154, 198, 203, 214, 283, 305, 318, 362, 396, 412, 417, 455, 475, 498, 523, 550, 575, 628, 642, 716, 738, 762, 774, 800, 845, 868, 889, 930, 940, 959, 994, 1002, 1011, 1019, 1048, 1050, 1052, 1110, 1124, 1138, 1174, 1186, 1198, 1203, 1220, 1222, 1233, 1253, 1260, 1333, 1344, 1362, 1373, 1393, 1405, 1451, 1466, 1483, 1483, 1491, 1498, 1506, 1521, 1535, 1632, 1654, 1780, 3046, 3054, 3070, 3092, 3100, 3111, 3155, 3166, 3166, 3182, 3190, 3192, 3199, 3208, 3568
Zero-point energy: 676 kJ/mol
Entropy at 298.15 K (vibrations below 60 cm^-1 counted as 60): 558.7 J/(mol K)
Rotational constants (GHz): 0.645, 0.271, 0.217